Computed conformers (isolated molecules, atoms numbered as in the SMILES, hydrogens last, machine-learned potential, ±0.1 kcal/mol)

**O=C(O)c1nnnc2c1CC[C@@H](C(=O)Cl)[C@@H](F)[C@@H]2CCO**

conformer: shape, ΔE (kcal/mol)
1: O1-C2-O3-H22 -178°; O1-C2-C4-N5 176°; C11-C12-C13-O14 12°; C16-C18-C19-C20 156°; C18-C19-C20-O21 67°; hydrogen bond O3-H···N5 1.91 Å; hydrogen bond O21-H···N7 2.27 Å, 0.00
2: O1-C2-O3-H22 -178°; O1-C2-C4-N5 176°; C11-C12-C13-O14 120°; C16-C18-C19-C20 59°; C18-C19-C20-O21 -72°; hydrogen bond O3-H···N5 1.90 Å, 0.28
3: O1-C2-O3-H22 -178°; O1-C2-C4-N5 176°; C11-C12-C13-O14 -164°; C16-C18-C19-C20 178°; C18-C19-C20-O21 77°; hydrogen bond O3-H···N5 1.90 Å, 1.62
4: O1-C2-O3-H22 -178°; O1-C2-C4-N5 175°; C11-C12-C13-O14 8°; C16-C18-C19-C20 149°; C18-C19-C20-O21 -64°; hydrogen bond O3-H···N5 1.92 Å, 2.04
5: O1-C2-O3-H22 -178°; O1-C2-C4-N5 175°; C11-C12-C13-O14 5°; C16-C18-C19-C20 -37°; C18-C19-C20-O21 -49°; hydrogen bond O3-H···N5 1.93 Å; hydrogen bond O21-H···N7 2.04 Å, 2.19

**O=C(O)c1nnnc2c1CC[C@@H](C(=O)Cl)[C@@H](F)[C@H]2CCO**

1: O1-C2-O3-H22 -179°; O1-C2-C4-N5 177°; C11-C12-C13-O14 10°; C16-C18-C19-C20 -65°; C18-C19-C20-O21 -50°; hydrogen bond O3-H···N5 1.92 Å, 0.00
2: O1-C2-O3-H22 -177°; O1-C2-C4-N5 174°; C11-C12-C13-O14 122°; C16-C18-C19-C20 -156°; C18-C19-C20-O21 -53°; hydrogen bond O3-H···N5 1.92 Å; hydrogen bond O21-H···N7 2.26 Å, 1.97
3: O1-C2-O3-H22 -178°; O1-C2-C4-N5 176°; C11-C12-C13-O14 124°; C16-C18-C19-C20 -177°; C18-C19-C20-O21 -113°; hydrogen bond O3-H···N5 1.93 Å; hydrogen bond O21-H···N7 2.10 Å, 2.81
4: O1-C2-O3-H22 -178°; O1-C2-C4-N5 177°; C11-C12-C13-O14 -143°; C16-C18-C19-C20 -87°; C18-C19-C20-O21 54°; hydrogen bond O3-H···N5 1.91 Å, 2.87
5: O1-C2-O3-H22 -178°; O1-C2-C4-N5 177°; C11-C12-C13-O14 124°; C16-C18-C19-C20 -74°; C18-C19-C20-O21 180°; hydrogen bond O3-H···N5 1.92 Å, 4.16

**O=C(O)c1nnnc2c1CC[C@@H](C(=O)Cl)[C@H](F)[C@H]2CCO**

1: O1-C2-O3-H22 179°; O1-C2-C4-N5 -178°; C11-C12-C13-O14 145°; C16-C18-C19-C20 -159°; C18-C19-C20-O21 -53°; hydrogen bond O3-H···N5 1.92 Å, 0.00
2: O1-C2-O3-H22 -178°; O1-C2-C4-N5 176°; C11-C12-C13-O14 -107°; C16-C18-C19-C20 -88°; C18-C19-C20-O21 -60°; hydrogen bond O3-H···N5 1.92 Å, 0.72
3: O1-C2-O3-H22 2°; O1-C2-C4-N5 -141°; C11-C12-C13-O14 4°; C16-C18-C19-C20 -172°; C18-C19-C20-O21 53°; hydrogen bond O21-H···N7 2.24 Å, 1.81
4: O1-C2-O3-H22 -178°; O1-C2-C4-N5 175°; C11-C12-C13-O14 -106°; C16-C18-C19-C20 51°; C18-C19-C20-O21 -177°; hydrogen bond O3-H···N5 1.92 Å, 2.81
5: O1-C2-O3-H22 -2°; O1-C2-C4-N5 139°; C11-C12-C13-O14 92°; C16-C18-C19-C20 -90°; C18-C19-C20-O21 -60°, 3.87

**C(C[C@@H]1CCSCS1)C[C@@H]1CCC[C@H]2COCN[C@@H]12**

1: C9-C1-C2-C3 55°; C1-C2-C3-C4 -178°; C2-C1-C9-C10 52°; C1-C9-C10-C11 -176°, 0.00
2: C9-C1-C2-C3 -175°; C1-C2-C3-C4 -170°; C2-C1-C9-C10 -57°; C1-C9-C10-C11 -54°, 0.49
3: C9-C1-C2-C3 51°; C1-C2-C3-C4 -178°; C2-C1-C9-C10 59°; C1-C9-C10-C11 -176°, 0.96
4: C9-C1-C2-C3 -176°; C1-C2-C3-C4 -69°; C2-C1-C9-C10 174°; C1-C9-C10-C11 -179°, 1.42
5: C9-C1-C2-C3 61°; C1-C2-C3-C4 -174°; C2-C1-C9-C10 62°; C1-C9-C10-C11 -92°, 1.81